**Computed bonds broken and formed (isolated molecules, 298.15 K, bond dissociation enthalpies in kJ/mol, ±2 kJ/mol)**

COC(=O)C(O)C(=O)OCBr + N (ammonia) -> CN (methylamine) + O=C(O)C(O)C(=O)OCBr; broken C-O in COC(=O)C(O)C(=O)OCBr 375, N-H in N (ammonia) 449; formed C-N in CN (methylamine) 352, O-H in O=C(O)C(O)C(=O)OCBr 468; ΔH 824 - 820 = 4 kJ/mol

COC(=O)C(O)C(=O)OCCl + Br (hydrogen bromide) -> COC(=O)C(O)C(=O)OCBr + Cl (hydrogen chloride); broken C-Cl in COC(=O)C(O)C(=O)OCCl 346, Br-H in Br (hydrogen bromide) 365; formed C-Br in COC(=O)C(O)C(=O)OCBr 283, Cl-H in Cl (hydrogen chloride) 431; ΔH 711 - 714 = -3 kJ/mol

COC(=O)C(O)C(=O)OCO + [H][H] (hydrogen) -> O (water) + COC(=O)C(O)C(=O)OC; broken O-C in COC(=O)C(O)C(=O)OCO 423, H-H in [H][H] (hydrogen) 435; formed O-H in O (water) 496, C-H in COC(=O)C(O)C(=O)OC 417; ΔH 858 - 913 = -55 kJ/mol

COC(=O)C(O)C(=O)OCOC(C)=O + O (water) -> OO (hydrogen peroxide) + COC(=O)CC(=O)OCOC(C)=O; broken O-C in COC(=O)C(O)C(=O)OCOC(C)=O 382, O-H in O (water) 496; formed O-O in OO (hydrogen peroxide) 210, C-H in COC(=O)CC(=O)OCOC(C)=O 411; ΔH 878 - 621 = 257 kJ/mol